Computed electron affinities of radicals (gas phase, 298.15 K, machine-learned potential, ±1.9 kJ/mol)

radical          anion             electron affinity (kJ/mol)
N[C](F)C(=O)NCF  N[C-](F)C(=O)NCF  130
NC(F)C(=O)[N]CF  NC(F)C(=O)[N-]CF  332